# Computed bond strengths (gas phase, 298.15 K, ±0.03 eV)

## CS(=O)(=O)CNC(=O)c1cccc(F)c1

bond	radicals formed	bond dissociation enthalpy (eV)
C-F	CS(=O)(=O)CNC(=O)c1c[c]ccc1 + [F] (fluorine atom)	5.476
C-H	CS(=O)(=O)CNC(=O)c1cc[c]c(F)c1 + [H] (hydrogen atom)	5.015
C-H	CS(=O)(=O)CNC(=O)c1[c]c(F)ccc1 + [H] (hydrogen atom)	4.947
C-H	CS(=O)(=O)CNC(=O)c1c[c]cc(F)c1 + [H] (hydrogen atom)	4.925
C-H	CS(=O)(=O)CNC(=O)c1[c]ccc(F)c1 + [H] (hydrogen atom)	4.864
N-H	CS(=O)(=O)C[N]C(=O)c1cccc(F)c1 + [H] (hydrogen atom)	4.730
C-H	[CH2]S(=O)(=O)CNC(=O)c1cccc(F)c1 + [H] (hydrogen atom)	4.527
C-C	CS(=O)(=O)CN[C]=O + Fc1c[c]ccc1	4.462
C-N	[CH2]S(C)(=O)=O + [NH]C(=O)c1cccc(F)c1	4.258
C-N	CS(=O)(=O)C[NH] + O=[C]c1cccc(F)c1	4.254
C-H	CS(=O)(=O)[CH]NC(=O)c1cccc(F)c1 + [H] (hydrogen atom)	4.029
C-S	[CH3] (methyl radical) + O=C(NC[S](=O)=O)c1cccc(F)c1	3.136
C-S	C[S](=O)=O + [CH2]NC(=O)c1cccc(F)c1	2.852

## CS(=O)(=O)CNC(=O)c1cccc(S)c1

bond	radicals formed	bond dissociation enthalpy (eV)
C-H	CS(=O)(=O)CNC(=O)c1[c]c(S)ccc1 + [H] (hydrogen atom)	4.985
C-H	CS(=O)(=O)CNC(=O)c1cc[c]c(S)c1 + [H] (hydrogen atom)	4.931
C-H	CS(=O)(=O)CNC(=O)c1c[c]cc(S)c1 + [H] (hydrogen atom)	4.909
C-H	CS(=O)(=O)CNC(=O)c1[c]ccc(S)c1 + [H] (hydrogen atom)	4.848
N-H	CS(=O)(=O)C[N]C(=O)c1cccc(S)c1 + [H] (hydrogen atom)	4.725
C-H	[CH2]S(=O)(=O)CNC(=O)c1cccc(S)c1 + [H] (hydrogen atom)	4.523
C-C	CS(=O)(=O)CN[C]=O + Sc1c[c]ccc1	4.473
C-N	[CH2]S(C)(=O)=O + [NH]C(=O)c1cccc(S)c1	4.260
C-N	CS(=O)(=O)C[NH] + O=[C]c1cccc(S)c1	4.252
C-H	CS(=O)(=O)[CH]NC(=O)c1cccc(S)c1 + [H] (hydrogen atom)	4.043
C-S	CS(=O)(=O)CNC(=O)c1c[c]ccc1 + [SH] (sulfanyl radical)	3.812
S-H	CS(=O)(=O)CNC(=O)c1cccc([S])c1 + [H] (hydrogen atom)	3.526
C-S	[CH3] (methyl radical) + O=C(NC[S](=O)=O)c1cccc(S)c1	3.129
C-S	C[S](=O)=O + [CH2]NC(=O)c1cccc(S)c1	2.853

## CS(=O)(=O)c1cccc(C(=O)NCBr)c1

bond	radicals formed	bond dissociation enthalpy (eV)
C-H	CS(=O)(=O)c1[c]ccc(C(=O)NCBr)c1 + [H] (hydrogen atom)	4.974
C-H	CS(=O)(=O)c1c[c]cc(C(=O)NCBr)c1 + [H] (hydrogen atom)	4.923
C-H	CS(=O)(=O)c1[c]c(C(=O)NCBr)ccc1 + [H] (hydrogen atom)	4.881
C-H	CS(=O)(=O)c1cc[c]c(C(=O)NCBr)c1 + [H] (hydrogen atom)	4.868
N-H	CS(=O)(=O)c1cccc(C(=O)[N]CBr)c1 + [H] (hydrogen atom)	4.665
C-H	[CH2]S(=O)(=O)c1cccc(C(=O)NCBr)c1 + [H] (hydrogen atom)	4.520
C-C	CS(=O)(=O)c1c[c]ccc1 + O=[C]NCBr	4.451
C-N	CS(=O)(=O)c1cccc([C]=O)c1 + [NH]CBr	4.212
C-H	CS(=O)(=O)c1cccc(C(=O)N[CH]Br)c1 + [H] (hydrogen atom)	4.146
C-N	CS(=O)(=O)c1cccc(C([NH])=O)c1 + [CH2]Br	4.116
C-S	C[S](=O)=O + O=C(NCBr)c1c[c]ccc1	3.597
C-S	[CH3] (methyl radical) + O=C(NCBr)c1cccc([S](=O)=O)c1	3.136
C-Br	[CH2]NC(=O)c1cccc(S(C)(=O)=O)c1 + [Br] (bromine atom)	2.756

## CS(=O)(=O)c1cccc(C(=O)NCC(=O)O)c1

bond	radicals formed	bond dissociation enthalpy (eV)
C-H	CS(=O)(=O)c1[c]ccc(C(=O)NCC(=O)O)c1 + [H] (hydrogen atom)	4.970
C-H	CS(=O)(=O)c1c[c]cc(C(=O)NCC(=O)O)c1 + [H] (hydrogen atom)	4.916
C-H	CS(=O)(=O)c1[c]c(C(=O)NCC(=O)O)ccc1 + [H] (hydrogen atom)	4.893
C-H	CS(=O)(=O)c1cc[c]c(C(=O)NCC(=O)O)c1 + [H] (hydrogen atom)	4.856
O-H	CS(=O)(=O)c1cccc(C(=O)NCC([O])=O)c1 + [H] (hydrogen atom)	4.842
C-O	CS(=O)(=O)c1cccc(C(=O)NC[C]=O)c1 + [OH] (hydroxyl radical)	4.786
N-H	CS(=O)(=O)c1cccc(C(=O)[N]CC(=O)O)c1 + [H] (hydrogen atom)	4.764
C-H	[CH2]S(=O)(=O)c1cccc(C(=O)NCC(=O)O)c1 + [H] (hydrogen atom)	4.521
C-C	CS(=O)(=O)c1c[c]ccc1 + O=[C]NCC(=O)O	4.431
C-N	CS(=O)(=O)c1cccc([C]=O)c1 + [NH]CC(=O)O	4.245
C-N	CS(=O)(=O)c1cccc(C([NH])=O)c1 + [CH2]C(=O)O	3.960
C-C	[CH2]NC(=O)c1cccc(S(C)(=O)=O)c1 + O=[C]O	3.708
C-H	CS(=O)(=O)c1cccc(C(=O)N[CH]C(=O)O)c1 + [H] (hydrogen atom)	3.652
C-S	C[S](=O)=O + O=C(O)CNC(=O)c1c[c]ccc1	3.581
C-S	[CH3] (methyl radical) + O=C(O)CNC(=O)c1cccc([S](=O)=O)c1	3.122

## CS(=O)(=O)c1cccc(C(=O)NCC(F)(F)F)c1

bond	radicals formed	bond dissociation enthalpy (eV)
C-F	CS(=O)(=O)c1cccc(C(=O)NC[C](F)F)c1 + [F] (fluorine atom)	5.544
C-H	CS(=O)(=O)c1[c]ccc(C(=O)NCC(F)(F)F)c1 + [H] (hydrogen atom)	4.977
C-H	CS(=O)(=O)c1c[c]cc(C(=O)NCC(F)(F)F)c1 + [H] (hydrogen atom)	4.923
C-H	CS(=O)(=O)c1[c]c(C(=O)NCC(F)(F)F)ccc1 + [H] (hydrogen atom)	4.885
C-H	CS(=O)(=O)c1cc[c]c(C(=O)NCC(F)(F)F)c1 + [H] (hydrogen atom)	4.864
N-H	CS(=O)(=O)c1cccc(C(=O)[N]CC(F)(F)F)c1 + [H] (hydrogen atom)	4.691
C-H	[CH2]S(=O)(=O)c1cccc(C(=O)NCC(F)(F)F)c1 + [H] (hydrogen atom)	4.528
C-C	CS(=O)(=O)c1c[c]ccc1 + O=[C]NCC(F)(F)F	4.445
C-N	CS(=O)(=O)c1cccc([C]=O)c1 + [NH]CC(F)(F)F	4.253
C-N	CS(=O)(=O)c1cccc(C([NH])=O)c1 + [CH2]C(F)(F)F	4.168
C-H	CS(=O)(=O)c1cccc(C(=O)N[CH]C(F)(F)F)c1 + [H] (hydrogen atom)	4.142
C-C	[CH2]NC(=O)c1cccc(S(C)(=O)=O)c1 + F[C](F)F	3.987
C-S	C[S](=O)=O + O=C(NCC(F)(F)F)c1c[c]ccc1	3.596
C-S	[CH3] (methyl radical) + O=C(NCC(F)(F)F)c1cccc([S](=O)=O)c1	3.138

## CS(=O)(=O)c1cccc(C(=O)NCC2CC2)c1

bond	radicals formed	bond dissociation enthalpy (eV)
C-H	CS(=O)(=O)c1[c]ccc(C(=O)NCC2CC2)c1 + [H] (hydrogen atom)	4.964
C-H	CS(=O)(=O)c1c[c]cc(C(=O)NCC2CC2)c1 + [H] (hydrogen atom)	4.912
C-H	CS(=O)(=O)c1[c]c(C(=O)NCC2CC2)ccc1 + [H] (hydrogen atom)	4.881
C-H	CS(=O)(=O)c1cc[c]c(C(=O)NCC2CC2)c1 + [H] (hydrogen atom)	4.866
C-H	CS(=O)(=O)c1cccc(C(=O)NCC2[CH]C2)c1 + [H] (hydrogen atom)	4.722
C-H	CS(=O)(=O)c1cccc(C(=O)NC[C]2CC2)c1 + [H] (hydrogen atom)	4.629
N-H	CS(=O)(=O)c1cccc(C(=O)[N]CC2CC2)c1 + [H] (hydrogen atom)	4.615
C-H	[CH2]S(=O)(=O)c1cccc(C(=O)NCC2CC2)c1 + [H] (hydrogen atom)	4.523
C-C	CS(=O)(=O)c1c[c]ccc1 + O=[C]NCC1CC1	4.408
C-N	CS(=O)(=O)c1cccc([C]=O)c1 + [NH]CC1CC1	4.255
C-N	CS(=O)(=O)c1cccc(C([NH])=O)c1 + [CH2]C1CC1	4.046
C-C	[CH2]NC(=O)c1cccc(S(C)(=O)=O)c1 + [CH]1CC1	4.007
C-H	CS(=O)(=O)c1cccc(C(=O)N[CH]C2CC2)c1 + [H] (hydrogen atom)	3.989
C-S	C[S](=O)=O + O=C(NCC1CC1)c1c[c]ccc1	3.614
C-S	[CH3] (methyl radical) + O=C(NCC1CC1)c1cccc([S](=O)=O)c1	3.125

## CS(=O)(=O)c1cccc(C(=O)NCC=O)c1

bond	radicals formed	bond dissociation enthalpy (eV)
C-H	CS(=O)(=O)c1[c]ccc(C(=O)NCC=O)c1 + [H] (hydrogen atom)	4.969
C-H	CS(=O)(=O)c1c[c]cc(C(=O)NCC=O)c1 + [H] (hydrogen atom)	4.915
C-H	CS(=O)(=O)c1[c]c(C(=O)NCC=O)ccc1 + [H] (hydrogen atom)	4.893
C-H	CS(=O)(=O)c1cc[c]c(C(=O)NCC=O)c1 + [H] (hydrogen atom)	4.854
N-H	CS(=O)(=O)c1cccc(C(=O)[N]CC=O)c1 + [H] (hydrogen atom)	4.735
C-H	[CH2]S(=O)(=O)c1cccc(C(=O)NCC=O)c1 + [H] (hydrogen atom)	4.523
C-C	CS(=O)(=O)c1c[c]ccc1 + O=[C]NCC=O	4.431
C-N	CS(=O)(=O)c1cccc([C]=O)c1 + [NH]CC=O	4.270
C-H	CS(=O)(=O)c1cccc(C(=O)NC[C]=O)c1 + [H] (hydrogen atom)	3.951
C-N	CS(=O)(=O)c1cccc(C([NH])=O)c1 + [CH2]C=O	3.854
C-S	C[S](=O)=O + O=CCNC(=O)c1c[c]ccc1	3.580
C-H	CS(=O)(=O)c1cccc(C(=O)N[CH]C=O)c1 + [H] (hydrogen atom)	3.489
C-C	[CH2]NC(=O)c1cccc(S(C)(=O)=O)c1 + [CH]=O (formyl radical)	3.342
C-S	[CH3] (methyl radical) + O=CCNC(=O)c1cccc([S](=O)=O)c1	3.122

## CS(=O)(=O)c1cccc(C(=O)NCCl)c1

bond	radicals formed	bond dissociation enthalpy (eV)
C-H	CS(=O)(=O)c1[c]ccc(C(=O)NCCl)c1 + [H] (hydrogen atom)	4.975
C-H	CS(=O)(=O)c1c[c]cc(C(=O)NCCl)c1 + [H] (hydrogen atom)	4.922
C-H	CS(=O)(=O)c1[c]c(C(=O)NCCl)ccc1 + [H] (hydrogen atom)	4.880
C-H	CS(=O)(=O)c1cc[c]c(C(=O)NCCl)c1 + [H] (hydrogen atom)	4.859
N-H	CS(=O)(=O)c1cccc(C(=O)[N]CCl)c1 + [H] (hydrogen atom)	4.769
C-H	[CH2]S(=O)(=O)c1cccc(C(=O)NCCl)c1 + [H] (hydrogen atom)	4.527
C-C	CS(=O)(=O)c1c[c]ccc1 + O=[C]NCCl	4.439
C-N	CS(=O)(=O)c1cccc([C]=O)c1 + [NH]CCl	4.192
C-H	CS(=O)(=O)c1cccc(C(=O)N[CH]Cl)c1 + [H] (hydrogen atom)	4.097
C-N	CS(=O)(=O)c1cccc(C([NH])=O)c1 + [CH2]Cl	4.064
C-S	C[S](=O)=O + O=C(NCCl)c1c[c]ccc1	3.597
C-Cl	[CH2]NC(=O)c1cccc(S(C)(=O)=O)c1 + [Cl] (chlorine atom)	3.349
C-S	[CH3] (methyl radical) + O=C(NCCl)c1cccc([S](=O)=O)c1	3.139